**Bonds broken and formed, computed (gas phase, 298.15 K, bond dissociation enthalpies in kcal/mol, machine-learned potential, ±0.5 kcal/mol)**

O=Cc1nc(CO)cs1 + water, O -> hydrogen peroxide, OO + Cc1csc(C=O)n1: ΔH 59.7 kcal/mol
  broken: O-C in O=Cc1nc(CO)cs1 82.8, O-H in water, O 118.6
  formed: O-O in hydrogen peroxide, OO 50.1, C-H in Cc1csc(C=O)n1 91.6

CCNC(=O)CC(N)=O + ammonia, N -> CCNN + NC(=O)CC=O: ΔH 52.5 kcal/mol
  broken: N-C in CCNC(=O)CC(N)=O 99.8, N-H in ammonia, N 107.2
  formed: N-N in CCNN 64.3, C-H in NC(=O)CC=O 90.2